A distorted molecule: calculated positions (Å) and forces (eV/Å, ±0.009); atoms in the order of the SMILES, hydrogens last

# C[C@H](O)[C@@H](O)CC#N

Energy above the relaxed shape: 0.514 eV

atom  x (Å)   y (Å)   z (Å)   Fx (eV/Å)  Fy (eV/Å)  Fz (eV/Å)
C1    -0.338  -1.411  -1.677  0.007      0.006      -0.047
C2    0.520   -0.725  -0.634  -0.666     -0.728     1.033
O3    0.855   -1.663  0.428   7.924      3.046      -5.395
C4    -0.204  0.453   0.008   -0.016     0.021      -0.019
O5    -1.300  -0.097  0.716   -0.002     0.032      -0.030
C6    0.734   1.211   0.951   -0.006     -0.023     0.013
C7    -0.006  2.247   1.668   -0.010     0.017      0.012
N8    -0.671  3.025   2.207   0.016      -0.016     -0.015
H9    -1.256  -1.786  -1.225  0.038      0.025      -0.009
H10   0.209   -2.245  -2.110  -0.011     -0.005     0.003
H11   -0.608  -0.718  -2.474  0.014      0.004      -0.013
H12   1.434   -0.350  -1.096  0.177      -0.299     0.312
H13   0.163   -1.895  0.856   -7.466     -2.138     4.188
H14   -0.556  1.130   -0.776  0.000      0.026      -0.008
H15   -1.777  0.609   1.160   0.000      0.014      -0.015
H16   1.163   0.511   1.666   -0.007     0.002      -0.003
H17   1.544   1.672   0.388   0.011      0.015      -0.009